# Conformers of C[Si](C)(C)CN(C=O)Cc1ccc(F)cc1, calculated (isolated molecules, atoms numbered as in the SMILES, hydrogens last, ±0.1 kcal/mol)

conformer,shape,relative energy (kcal/mol)
1,C1-Si2-C5-N6 -95°; Si2-C5-N6-C7 -81°; C5-N6-C7-O8 3°; C5-N6-C9-C10 -67°; N6-C9-C10-C11 -64°,0.00
2,C1-Si2-C5-N6 -62°; Si2-C5-N6-C7 92°; C5-N6-C7-O8 -2°; C5-N6-C9-C10 -63°; N6-C9-C10-C11 -51°,0.26
3,C1-Si2-C5-N6 -51°; Si2-C5-N6-C7 94°; C5-N6-C7-O8 -1°; C5-N6-C9-C10 -63°; N6-C9-C10-C11 -45°,0.29
4,C1-Si2-C5-N6 83°; Si2-C5-N6-C7 97°; C5-N6-C7-O8 1°; C5-N6-C9-C10 -61°; N6-C9-C10-C11 132°,0.41
5,C1-Si2-C5-N6 -178°; Si2-C5-N6-C7 -98°; C5-N6-C7-O8 -175°; C5-N6-C9-C10 76°; N6-C9-C10-C11 -111°,0.99